Enthalpies of isomers, computed (gas phase, 298.15 K, machine-learned potential, ±0.3 kcal/mol)

**C11H11FN4O5**

| isomer | relative enthalpy (kcal/mol) |
| --- | --- |
| O=C(O)c1ncnc(C(=O)C[C@@H]2C[C@@H](F)[C@@H]([N+](=O)[O-])C2)n1 | 1.0 |
| O=C(O)c1ncnc(C(=O)C[C@H]2C[C@@H](F)[C@@H]([N+](=O)[O-])C2)n1 | 1.1 |
| O=C(O)c1ncnc(C(=O)C[C@@H]2C[C@@H](F)[C@H]([N+](=O)[O-])C2)n1 | 0.0 |
| O=C(O)c1ncnc(C(=O)C[C@@H]2C[C@H](F)[C@@H]([N+](=O)[O-])C2)n1 | 0.7 |

**C13H23BrN2OS**

| isomer | relative enthalpy (kcal/mol) |
| --- | --- |
| CN[C@@]12CC[C@@H](S)[C@H]1[C@]1(Br)C[C@@H](CN)[C@@H]1[C@H]2CO | 0.0 |
| CN[C@@]12CC[C@@H](S)[C@@H]1[C@]1(Br)C[C@H](CN)[C@H]1[C@H]2CO | 7.0 |
| CN[C@@]12CC[C@@H](S)[C@@H]1[C@]1(Br)C[C@@H](CN)[C@H]1[C@@H]2CO | 8.4 |
| CN[C@@]12CC[C@@H](S)[C@@H]1[C@]1(Br)C[C@@H](CN)[C@H]1[C@H]2CO | 9.5 |